# Bond strengths, computed (gas phase, 298.15 K, some bonds left out, ±0.6 kcal/mol)

## NCc1cccc(S(=O)(=O)NCC(=O)O)c1

bond	radicals formed	bond dissociation enthalpy (kcal/mol)
C-H	NCc1cc[c]c(S(=O)(=O)NCC(=O)O)c1 + [H]	115.4
C-H	NCc1[c]c(S(=O)(=O)NCC(=O)O)ccc1 + [H]	113.4
C-H	NCc1c[c]cc(S(=O)(=O)NCC(=O)O)c1 + [H]	113.2
C-H	NCc1[c]ccc(S(=O)(=O)NCC(=O)O)c1 + [H]	113.0
C-O	NCc1cccc(S(=O)(=O)NC[C]=O)c1 + [OH]	112.6
N-H	NCc1cccc(S(=O)(=O)[N]CC(=O)O)c1 + [H]	105.4
N-H	[NH]Cc1cccc(S(=O)(=O)NCC(=O)O)c1 + [H]	100.8
C-C	[CH2]N + O=C(O)CNS(=O)(=O)c1c[c]ccc1	98.7
C-C	[CH2]NS(=O)(=O)c1cccc(CN)c1 + O=[C]O	90.1
C-S	NCc1c[c]ccc1 + O=C(O)CN[S](=O)=O	88.6
C-H	NCc1cccc(S(=O)(=O)N[CH]C(=O)O)c1 + [H]	88.3
C-N	[NH]S(=O)(=O)c1cccc(CN)c1 + [CH2]C(=O)O	88.1
C-H	N[CH]c1cccc(S(=O)(=O)NCC(=O)O)c1 + [H]	82.8
N-S	NCc1cccc([S](=O)=O)c1 + [NH]CC(=O)O	76.4
C-N	[NH2] + [CH2]c1cccc(S(=O)(=O)NCC(=O)O)c1	76.0

## NCc1cccc(S(=O)(=O)NCC(N)=O)c1

bond	radicals formed	bond dissociation enthalpy (kcal/mol)
C-H	NCc1cc[c]c(S(=O)(=O)NCC(N)=O)c1 + [H]	115.2
C-H	NCc1[c]c(S(=O)(=O)NCC(N)=O)ccc1 + [H]	114.0
C-H	NCc1c[c]cc(S(=O)(=O)NCC(N)=O)c1 + [H]	113.3
C-H	NCc1[c]ccc(S(=O)(=O)NCC(N)=O)c1 + [H]	111.9
N-H	[NH]C(=O)CNS(=O)(=O)c1cccc(CN)c1 + [H]	110.3
N-H	NCc1cccc(S(=O)(=O)[N]CC(N)=O)c1 + [H]	102.9
C-N	NCc1cccc(S(=O)(=O)NC[C]=O)c1 + [NH2]	102.2
N-H	[NH]Cc1cccc(S(=O)(=O)NCC(N)=O)c1 + [H]	99.0
C-C	[CH2]N + NC(=O)CNS(=O)(=O)c1c[c]ccc1	97.7
C-N	[NH]S(=O)(=O)c1cccc(CN)c1 + [CH2]C(N)=O	88.9
C-H	NCc1cccc(S(=O)(=O)N[CH]C(N)=O)c1 + [H]	87.7
C-S	NCc1c[c]ccc1 + NC(=O)CN[S](=O)=O	87.6
C-C	[CH2]NS(=O)(=O)c1cccc(CN)c1 + N[C]=O	85.0
C-H	N[CH]c1cccc(S(=O)(=O)NCC(N)=O)c1 + [H]	81.4
C-N	[NH2] + [CH2]c1cccc(S(=O)(=O)NCC(N)=O)c1	75.2
N-S	NCc1cccc([S](=O)=O)c1 + [NH]CC(N)=O	74.3

## NCc1cccc(S(=O)(=O)NCCO)c1

bond	radicals formed	bond dissociation enthalpy (kcal/mol)
C-H	NCc1cc[c]c(S(=O)(=O)NCCO)c1 + [H]	115.0
C-H	NCc1[c]c(S(=O)(=O)NCCO)ccc1 + [H]	114.3
C-H	NCc1c[c]cc(S(=O)(=O)NCCO)c1 + [H]	113.0
C-H	NCc1[c]ccc(S(=O)(=O)NCCO)c1 + [H]	112.9
O-H	NCc1cccc(S(=O)(=O)NCC[O])c1 + [H]	106.5
N-H	NCc1cccc(S(=O)(=O)[N]CCO)c1 + [H]	101.5
N-H	[NH]Cc1cccc(S(=O)(=O)NCCO)c1 + [H]	100.1
C-O	[CH2]CNS(=O)(=O)c1cccc(CN)c1 + [OH]	96.3
C-C	[CH2]N + O=S(=O)(NCCO)c1c[c]ccc1	96.3
C-H	NCc1cccc(S(=O)(=O)NC[CH]O)c1 + [H]	95.4
C-H	NCc1cccc(S(=O)(=O)N[CH]CO)c1 + [H]	94.8
C-N	[NH]S(=O)(=O)c1cccc(CN)c1 + [CH2]CO	91.9
C-S	NCc1c[c]ccc1 + O=[S](=O)NCCO	85.6
C-C	[CH2]NS(=O)(=O)c1cccc(CN)c1 + [CH2]O	83.9
C-H	N[CH]c1cccc(S(=O)(=O)NCCO)c1 + [H]	79.7
N-S	NCc1cccc([S](=O)=O)c1 + [NH]CCO	74.0
C-N	[NH2] + [CH2]c1cccc(S(=O)(=O)NCCO)c1	73.7

## NCc1cccc(S(=O)(=O)NCCl)c1

bond	radicals formed	bond dissociation enthalpy (kcal/mol)
C-H	NCc1cc[c]c(S(=O)(=O)NCCl)c1 + [H]	115.0
C-H	NCc1[c]c(S(=O)(=O)NCCl)ccc1 + [H]	114.0
C-H	NCc1[c]ccc(S(=O)(=O)NCCl)c1 + [H]	113.3
C-H	NCc1c[c]cc(S(=O)(=O)NCCl)c1 + [H]	113.0
N-H	NCc1cccc(S(=O)(=O)[N]CCl)c1 + [H]	104.8
N-H	[NH]Cc1cccc(S(=O)(=O)NCCl)c1 + [H]	100.3
C-C	[CH2]N + O=S(=O)(NCCl)c1c[c]ccc1	96.3
C-H	NCc1cccc(S(=O)(=O)N[CH]Cl)c1 + [H]	95.8
C-N	[NH]S(=O)(=O)c1cccc(CN)c1 + [CH2]Cl	89.1
C-S	NCc1c[c]ccc1 + O=[S](=O)NCCl	86.2
C-Cl	[CH2]NS(=O)(=O)c1cccc(CN)c1 + [Cl]	80.4
C-H	N[CH]c1cccc(S(=O)(=O)NCCl)c1 + [H]	79.9
N-S	NCc1cccc([S](=O)=O)c1 + [NH]CCl	73.8
C-N	[NH2] + [CH2]c1cccc(S(=O)(=O)NCCl)c1	73.7